**Computed reaction thermochemistry (gas phase, 298.15 K, from a machine-learned potential, ±2 kJ/mol)**

reaction: type | heat of reaction (kJ/mol)
O=P(O)(O)OCCCl + chlorine, ClCl → O=P(O)(O)OCC(Cl)Cl + hydrogen chloride, Cl: chlorination of a saturated carbon | -109.8
O=P(O)(O)OCCCl + water, O → O=P(O)(O)OCCO + hydrogen chloride, Cl: exchange of chlorine for hydroxyl | 5.4